Conformers, calculated (gas phase, atoms numbered as in the SMILES, hydrogens last, ±0.4 kJ/mol):

**CN(C)[C@H]1C[C@H](S(C)(=O)=O)OC1=O**

| conformer | shape | ΔE (kJ/mol) |
| --- | --- | --- |
| 1 | C1-N2-C4-C5 -73°; C5-C6-S7-C8 -170° | 0.00 |
| 2 | C1-N2-C4-C5 -167°; C5-C6-S7-C8 -170° | 10.00 |
| 3 | C1-N2-C4-C5 70°; C5-C6-S7-C8 -171° | 14.71 |

**CN(C)[C@H]1C[C@@H](S(C)(=O)=O)OC1=O**

| conformer | shape | ΔE (kJ/mol) |
| --- | --- | --- |
| 1 | C1-N2-C4-C5 -73°; C5-C6-S7-C8 171° | 0.00 |
| 2 | C1-N2-C4-C5 68°; C5-C6-S7-C8 170° | 5.23 |
| 3 | C1-N2-C4-C5 174°; C5-C6-S7-C8 170° | 5.69 |
| 4 | C1-N2-C4-C5 -70°; C5-C6-S7-C8 71° | 10.63 |
| 5 | C1-N2-C4-C5 54°; C5-C6-S7-C8 72° | 11.11 |

**C[Si](C)(C)N[C@H]1CC[C@H](C(N)=O)CC[C@@H](/N=N/c2cnns2)C1**

| conformer | shape | ΔE (kJ/mol) |
| --- | --- | --- |
| 1 | C1-Si2-N5-C6 154°; Si2-N5-C6-C7 58°; C8-C9-C10-N11 148°; C9-C10-N11-H40 3°; C14-C15-N16-N17 -124° | 0.00 |
| 2 | C1-Si2-N5-C6 176°; Si2-N5-C6-C7 143°; C8-C9-C10-N11 -84°; C9-C10-N11-H40 -13°; C14-C15-N16-N17 -127° | 2.06 |
| 3 | C1-Si2-N5-C6 176°; Si2-N5-C6-C7 88°; C8-C9-C10-N11 -92°; C9-C10-N11-H40 -10°; C14-C15-N16-N17 -126° | 9.72 |
| 4 | C1-Si2-N5-C6 158°; Si2-N5-C6-C7 56°; C8-C9-C10-N11 96°; C9-C10-N11-H40 1°; C14-C15-N16-N17 -120° | 10.56 |
| 5 | C1-Si2-N5-C6 153°; Si2-N5-C6-C7 59°; C8-C9-C10-N11 145°; C9-C10-N11-H40 177°; C14-C15-N16-N17 -126° | 12.01 |

**CC[P@](C)O/N=C/c1ncc(N)c(C(=O)O)n1**

| conformer | shape | ΔE (kJ/mol) |
| --- | --- | --- |
| 1 | C1-C2-P3-C4 -75°; C2-P3-O5-N6 52°; P3-O5-N6-C7 -178°; N6-C7-C8-N9 1°; C10-C11-N12-H28 -11°; hydrogen bond N12-H···O15 2.00 Å; hydrogen bond O16-H···N17 1.99 Å | 0.00 |
| 2 | C1-C2-P3-C4 175°; C2-P3-O5-N6 -172°; P3-O5-N6-C7 -177°; N6-C7-C8-N9 -179°; C10-C11-N12-H28 -15°; hydrogen bond N12-H···O15 2.00 Å; hydrogen bond O16-H···N17 1.97 Å | 0.21 |
| 3 | C1-C2-P3-C4 173°; C2-P3-O5-N6 -95°; P3-O5-N6-C7 -179°; N6-C7-C8-N9 -176°; C10-C11-N12-H28 -15°; hydrogen bond N12-H···O15 2.01 Å; hydrogen bond O16-H···N17 1.97 Å | 0.24 |
| 4 | C1-C2-P3-C4 174°; C2-P3-O5-N6 -91°; P3-O5-N6-C7 179°; N6-C7-C8-N9 3°; C10-C11-N12-H28 -14°; hydrogen bond N12-H···O15 2.00 Å; hydrogen bond O16-H···N17 1.99 Å | 4.64 |

**C=C(O)CCF**

| conformer | shape | ΔE (kJ/mol) |
| --- | --- | --- |
| 1 | C1-C2-O3-H9 169°; C1-C2-C4-C5 -123°; C2-C4-C5-F6 -67° | 0.00 |
| 2 | C1-C2-O3-H9 3°; C1-C2-C4-C5 7°; C2-C4-C5-F6 -69° | 2.86 |
| 3 | C1-C2-O3-H9 1°; C1-C2-C4-C5 -105°; C2-C4-C5-F6 -71° | 8.21 |
| 4 | C1-C2-O3-H9 179°; C1-C2-C4-C5 1°; C2-C4-C5-F6 180° | 10.08 |
| 5 | C1-C2-O3-H9 -167°; C1-C2-C4-C5 -111°; C2-C4-C5-F6 67° | 12.85 |